Tautomers (calculated, isolated molecules, 298.15 K, machine-learned potential, ±0.4 kcal/mol)

{"tautomer_a": "COCCCN=C(C)O", "tautomer_b": "COCCCNC(C)=O", "delta_h_a_to_b_kcal_per_mol": -12.5, "delta_g_a_to_b_kcal_per_mol": -14.5}
{"tautomer_a": "C=C(O)NCCCOC", "tautomer_b": "COCCCNC(C)=O", "delta_h_a_to_b_kcal_per_mol": -25.9, "delta_g_a_to_b_kcal_per_mol": -26.7}